Calculated positions (Å) and forces (eV/Å, ±0.009), one bond to hydrogen stretched or pressed. Atoms in the order of the SMILES, hydrogens last

molecule	bond	relaxed length (Å)	length (Å)	force on H, away from its neighbour (eV/Å)	energy above the relaxed shape (eV)
CC/C=C\C(=O)OCO	C8–H17	1.083	1.298	-4.111	0.543

**CC/C=C\C(=O)OCO**

{"atoms": ["C", "C", "C", "C", "C", "O", "O", "C", "O", "H", "H", "H", "H", "H", "H", "H", "H", "H", "H"],
 "positions": [[0.814, -0.657, -2.628], [-0.552, -0.738, -1.942], [-0.48, -1.594, -0.719], [-0.324, -1.204, 0.553], [-0.209, 0.198, 0.99], [-0.062, 1.171, 0.281], [-0.274, 0.285, 2.331], [-0.2, 1.633, 2.828], [1.044, 2.198, 2.632], [1.188, -1.648, -2.882], [0.747, -0.075, -3.545], [1.535, -0.179, -1.968], [-1.274, -1.181, -2.629], [-0.888, 0.263, -1.689], [-0.534, -2.665, -0.887], [-0.287, -1.937, 1.346], [-0.401, 1.524, 4.106], [-0.992, 2.204, 2.345], [1.113, 2.385, 1.691]],
 "forces": [[-0.003, 0.009, 0.015], [0.019, -0.01, -0.009], [-0.003, -0.015, -0.005], [-0.001, 0.007, 0.03], [-0.021, 0.017, -0.045], [0.016, 0.011, -0.017], [0.014, 0.107, 0.245], [-0.378, -0.371, 3.49], [-0.169, -0.126, 0.253], [-0.001, -0.008, -0.001], [0.0, -0.001, -0.003], [0.0, 0.006, -0.005], [-0.007, 0.001, -0.001], [-0.006, 0.006, 0.004], [0.001, 0.007, -0.004], [0.001, 0.006, -0.007], [0.623, 0.352, -4.048], [-0.048, 0.0, 0.178], [-0.04, 0.001, -0.071]]}